Deprotonation enthalpy by substituent, computed (gas phase, 298.15 K, machine-learned potential, ±2 kJ/mol)

substituent: molecule, product, deprotonation enthalpy (kJ/mol)
nitro: CCCNC(=O)NC[N+](=O)[O-], CCCNC(=O)N[CH-][N+](=O)[O-], 1436
formyl: CCCNC(=O)NCC=O, CCCNC(=O)N[CH-]C=O, 1445
acetyl: CCCNC(=O)NCC(C)=O, CCCNC(=O)N[CH-]C(C)=O, 1456
carboxy: CCCNC(=O)NCC(=O)O, CCCNC(=O)N[CH-]C(=O)O, 1478
methoxycarbonyl: CCCNC(=O)NCC(=O)OC, CCCNC(=O)N[CH-]C(=O)OC, 1491
carbamoyl: CCCNC(=O)NCC(N)=O, CCCNC(=O)N[CH-]C(N)=O, 1508
methylsulfonyl: CCCNC(=O)NCS(C)(=O)=O, CCCNC(=O)N[CH-]S(C)(=O)=O, 1523
cyano: CCCNC(=O)NCC#N, CCCNC(=O)N[CH-]C#N, 1538